Reaction enthalpies from bond strengths (computed, gas phase, 298.15 K, bond dissociation enthalpies in kJ/mol, ±2 kJ/mol)

Cc1csc(C#N)n1 + OO → N#Cc1nc(CO)cs1 + O: ΔH -250 kJ/mol
  broken: C-H in Cc1csc(C#N)n1 384, O-O in OO 210
  formed: C-O in N#Cc1nc(CO)cs1 348, H-O in O 496

CSc1ccccn1 + CCl → CSc1cc(C)ccn1 + Cl: ΔH -45 kJ/mol
  broken: C-H in CSc1ccccn1 469, C-Cl in CCl 350
  formed: C-C in CSc1cc(C)ccn1 433, H-Cl in Cl 431

O=C(O)CCC(F)F + C → CF + O=C(O)CCCF: ΔH 66 kJ/mol
  broken: F-C in O=C(O)CCC(F)F 508, C-H in C 438
  formed: F-C in CF 461, C-H in O=C(O)CCCF 419

CC(O)C[N+](=O)[O-] + CCl → CC(O)C(C)[N+](=O)[O-] + Cl: ΔH -42 kJ/mol
  broken: C-H in CC(O)C[N+](=O)[O-] 413, C-Cl in CCl 350
  formed: C-C in CC(O)C(C)[N+](=O)[O-] 374, H-Cl in Cl 431